Computed proton affinities of CC(=O)Nc1c[nH]c2cc(C(C)C)ccc12 (isolated molecules, 298.15 K, ±0.6 kcal/mol)

| ion formed | atom | proton affinity (kcal/mol) |
| --- | --- | --- |
| CC(=[OH+])Nc1c[nH]c2cc(C(C)C)ccc12 | O | 221.0 |